**Bond lengths and angles, calculated (isolated molecules, atoms numbered as in the SMILES, hydrogens last)**

**COC(=O)C(O)(O)CC1CC1**

bond: length (Å)
C1-O2: 1.435
O2-C3: 1.324
C3=O4: 1.209
C3-C5: 1.538
C5-O6: 1.394
C5-O7: 1.409
C5-C8: 1.518
C8-C9: 1.503
C9-C10: 1.500
C10-C11: 1.504
C11-C9: 1.506

angle: value (degrees)
C1-O2-C3: 114.6
O2-C3-O4: 124.7
O2-C3-C5: 112.8
O4-C3-C5: 122.5
C3-C5-O6: 107.3
C3-C5-O7: 108.6
C3-C5-C8: 112.3
O6-C5-O7: 110.2
O6-C5-C8: 110.6
O7-C5-C8: 107.7
C5-C8-C9: 112.6
C8-C9-C10: 119.4
C8-C9-C11: 120.2
C10-C9-C11: 60.1

**CC(C)[C@H]1CCC[C@](S)(OC(=O)N[C@@H]2CC[C@@H](NN)C2)[C@@H]1CCO**

bond: length (Å)
C1-C2: 1.526
C2-C3: 1.526
C2-C4: 1.540
C4-C5: 1.531
C5-C6: 1.523
C6-C7: 1.522
C7-C8: 1.527
C8-S9: 1.826
C8-O10: 1.440
O10-C11: 1.351
C11=O12: 1.212
C11-N13: 1.353
N13-C14: 1.446
C14-C15: 1.535
C15-C16: 1.544
C16-C17: 1.534
C17-N18: 1.461
N18-N19: 1.423
C17-C20: 1.522
C8-C21: 1.543
C21-C22: 1.538
C22-C23: 1.517
C23-O24: 1.429
C21-C4: 1.547
C20-C14: 1.531

angle: value (degrees)
C1-C2-C3: 110.1
C1-C2-C4: 111.4
C3-C2-C4: 113.9
C2-C4-C5: 112.4
C2-C4-C21: 113.0
C5-C4-C21: 109.5
C4-C5-C6: 112.1
C5-C6-C7: 110.7
C6-C7-C8: 110.7
C7-C8-S9: 110.9
C7-C8-O10: 110.8
C7-C8-C21: 110.2
S9-C8-O10: 111.6
S9-C8-C21: 108.4